## Calculated geometry (gas phase, Å, at the energy minimum)

### CO/C(Cc1ccccc1)=N/Cc1ccco1, C14H15NO2

32
C14H15NO2
C 3.2611 0.1751 2.1139
O 2.8273 0.7948 0.9042
C 2.0926 0.0170 0.0823
C 1.6368 0.8109 -1.1183
C 0.2154 1.2918 -0.9422
C -0.8173 0.7710 -1.7170
C -2.1307 1.1833 -1.5175
C -2.4231 2.1239 -0.5376
C -1.3960 2.6521 0.2385
C -0.0849 2.2387 0.0371
N 1.8509 -1.1885 0.3915
C 1.0102 -1.9800 -0.4823
C -0.3990 -1.9705 0.0058
C -1.0062 -1.4472 1.0978
C -2.4008 -1.7521 0.9629
C -2.5264 -2.4367 -0.1974
O -1.3115 -2.5818 -0.8001
H 3.8240 0.9375 2.6417
H 2.4070 -0.1533 2.7018
H 3.8862 -0.6878 1.8976
H 1.7123 0.2011 -2.0167
H 2.3138 1.6561 -1.2281
H -0.5983 0.0275 -2.4732
H -2.9224 0.7629 -2.1212
H -3.4432 2.4436 -0.3787
H -1.6166 3.3875 0.9998
H 0.7132 2.6439 0.6459
H 1.3866 -3.0042 -0.4787
H 1.0157 -1.6435 -1.5246
H -0.5196 -0.9048 1.8879
H -3.1966 -1.4931 1.6378
H -3.3603 -2.8752 -0.7128

Rotational constants (GHz): 0.594, 0.465, 0.325

### CO/C(Cc1ccco1)=N/CC(C)(C)C, C12H19NO2

34
C12H19NO2
C -1.8452 -0.1461 3.2175
O -1.3886 -1.2662 2.4647
C -1.1802 -1.0326 1.1508
C -0.6506 -2.2869 0.4862
C 0.7920 -2.1905 0.1357
C 1.4889 -2.4209 -1.0059
C 2.8647 -2.1652 -0.6979
C 2.8919 -1.7972 0.6048
O 1.6375 -1.8092 1.1318
N -1.4236 0.1005 0.6477
C -1.1725 0.3416 -0.7592
C -0.2966 1.5840 -0.9707
C -1.0036 2.8184 -0.4196
C -0.0726 1.7453 -2.4711
C 1.0466 1.3990 -0.2702
H -1.9372 -0.5025 4.2380
H -2.8042 0.2032 2.8413
H -1.1288 0.6705 3.1567
H -0.8152 -3.1146 1.1748
H -1.2104 -2.4898 -0.4251
H 1.0730 -2.7289 -1.9495
H 3.7112 -2.2412 -1.3564
H 3.6793 -1.5075 1.2753
H -0.6956 -0.5039 -1.2648
H -2.1369 0.5184 -1.2448
H -0.3855 3.7061 -0.5626
H -1.9539 2.9815 -0.9316
H -1.2067 2.7025 0.6435
H 0.5294 2.6317 -2.6743
H 0.4513 0.8810 -2.8832
H -1.0212 1.8542 -3.0001
H 1.5658 0.5131 -0.6415
H 0.9116 1.2868 0.8056
H 1.6859 2.2656 -0.4461

Rotational constants (GHz): 0.662, 0.538, 0.360

### CO/C(Cc1ccco1)=N\CC(C)(C)C, C12H19NO2

34
C12H19NO2
C 2.5519 1.8699 0.8096
O 1.5121 1.3088 0.0155
C 0.3707 0.8769 0.6178
C 0.2993 0.8503 2.1197
C 1.1151 -0.2672 2.6741
C 1.4957 -1.4710 2.1793
C 2.2654 -2.1033 3.2103
C 2.2917 -1.2330 4.2463
O 1.5969 -0.1018 3.9382
N -0.6040 0.4559 -0.0700
C -0.4573 0.4593 -1.5182
C -1.6901 -0.1272 -2.2051
C -1.4561 -0.0861 -3.7121
C -2.9220 0.7006 -1.8531
C -1.8917 -1.5711 -1.7559
H 2.2274 2.7947 1.2850
H 3.3590 2.0898 0.1190
H 2.9020 1.1666 1.5633
H -0.7502 0.7278 2.3794
H 0.6454 1.7881 2.5542
H 1.2514 -1.8564 1.2048
H 2.7331 -3.0711 3.1800
H 2.7350 -1.2587 5.2240
H -0.2927 1.4823 -1.8738
H 0.4289 -0.1165 -1.8073
H -2.3113 -0.5037 -4.2448
H -1.3119 0.9389 -4.0582
H -0.5726 -0.6646 -3.9875
H -3.8102 0.2871 -2.3330
H -2.8049 1.7324 -2.1901
H -3.0814 0.7089 -0.7760
H -2.0280 -1.6209 -0.6765
H -2.7701 -2.0028 -2.2379
H -1.0267 -2.1829 -2.0212

Rotational constants (GHz): 1.171, 0.281, 0.258